# Electron affinities of radicals, calculated (gas phase, 298.15 K, ±2 kJ/mol)

{"radical": "[CH2]C(=O)Oc1ccc(OP(=O)(OC)OC)o1", "anion": "[CH2-]C(=O)Oc1ccc(OP(=O)(OC)OC)o1", "electron_affinity_kj_per_mol": 231}
{"radical": "[CH2]C(=O)NCOC(=O)CN", "anion": "[CH2-]C(=O)NCOC(=O)CN", "electron_affinity_kj_per_mol": 197}
{"radical": "CC(=O)[N]COC(=O)CN", "anion": "CC(=O)[N-]COC(=O)CN", "electron_affinity_kj_per_mol": 306}
{"radical": "CC(=O)NCOC(=O)[CH]N", "anion": "CC(=O)NCOC(=O)[CH-]N", "electron_affinity_kj_per_mol": 138}
{"radical": "Cc1ccc([O])c(C)c1", "anion": "Cc1ccc([O-])c(C)c1", "electron_affinity_kj_per_mol": 201}
{"radical": "CC#C[C]1CCC(c2ccc(Cl)cc2)C1=O", "anion": "CC#C[C-]1CCC(c2ccc(Cl)cc2)C1=O", "electron_affinity_kj_per_mol": 206}
{"radical": "CC#CC1CC[C](c2ccc(Cl)cc2)C1=O", "anion": "CC#CC1CC[C-](c2ccc(Cl)cc2)C1=O", "electron_affinity_kj_per_mol": 223}
{"radical": "[O]C(=O)CC1CC1C=CS", "anion": "O=C([O-])CC1CC1C=CS", "electron_affinity_kj_per_mol": 374}
{"radical": "O=C(O)[CH]C1CC1C=CS", "anion": "O=C(O)[CH-]C1CC1C=CS", "electron_affinity_kj_per_mol": 177}
{"radical": "O=C(O)CC1CC1C=C[S]", "anion": "O=C(O)CC1CC1C=C[S-]", "electron_affinity_kj_per_mol": 267}
{"radical": "CCCSC(=O)[CH]c1ccccc1", "anion": "CCCSC(=O)[CH-]c1ccccc1", "electron_affinity_kj_per_mol": 219}
{"radical": "[O]c1ccc(F)nn1", "anion": "[O-]c1ccc(F)nn1", "electron_affinity_kj_per_mol": 311}
{"radical": "O=C[CH]C(=O)OCS", "anion": "O=C[CH-]C(=O)OCS", "electron_affinity_kj_per_mol": 296}
{"radical": "O=CCC(=O)OC[S]", "anion": "O=CCC(=O)OC[S-]", "electron_affinity_kj_per_mol": 270}
{"radical": "[CH2]S(=O)c1nccc(-c2ccc([N+](=O)[O-])cc2)n1", "anion": "[CH2-]S(=O)c1nccc(-c2ccc([N+](=O)[O-])cc2)n1", "electron_affinity_kj_per_mol": 216}